# Vibrations of C#CCNC(=S)Nc1ccccc1, C10H10N2S (calculated, isolated molecules, harmonic)

Vibrational wavenumbers, cm⁻¹: 28, 43, 54, 71, 132, 146, 220, 250, 299, 316, 356, 412, 446, 489, 500, 513, 578, 620, 628, 641, 645, 683, 710, 763, 850, 852, 862, 932, 969, 990, 1004, 1007, 1018, 1048, 1100, 1166, 1175, 1196, 1224, 1256, 1262, 1319, 1331, 1358, 1413, 1484, 1507, 1526, 1544, 1563, 1637, 1652, 2186, 3051, 3094, 3185, 3190, 3198, 3204, 3214, 3462, 3600, 3626
Zero-point energy: 112.6 kcal/mol
Entropy at 298.15 K (vibrations below 60 cm^-1 counted as 60): 471.8 J/(mol K)
Rotational constants (GHz): 0.927, 0.459, 0.326